## Reaction enthalpies from bond strengths, computed (gas phase, 298.15 K, bond dissociation enthalpies in kJ/mol, ±2 kJ/mol)

CS(=O)(=O)COC(=O)O + N -> NO + CS(=O)(=O)COC=O; broken O-C in CS(=O)(=O)COC(=O)O 470.0, N-H in N 448.6; formed O-N in NO 265.9, C-H in CS(=O)(=O)COC=O 417.2; ΔH 918.6 - 683.1 = 235.5 kJ/mol